**Computed isomers of C15H15N3O3 (gas phase, 298.15 K, ±4 kJ/mol)**

isomer	relative enthalpy (kJ/mol)
CC(C)(C)CC(=O)c1ccc(/C=N/OC#N)c2ocnc12	309.4
CC(C)c1cccc(NC(=O)c2cc(C(=O)O)cnn2)c1	31.1
C[C@@H]1Cc2cccc(C(=O)c3nnc[nH]3)c2C[C@H]1C(=O)O	0.0